# Bond dissociation enthalpy by substituent (calculated, gas phase, 298.15 K, ±2 kJ/mol)

substituent	molecule	product	bond dissociation enthalpy (kJ/mol)
methyl	CC(=O)Cc1cccc(C)c1	CC(=O)Cc1[c]c(C)ccc1 + [H]	471
H	(2-oxopropyl)benzene (CC(=O)Cc1ccccc1)	CC(=O)Cc1[c]cccc1 + [H]	471
chloromethyl	CC(=O)Cc1cccc(CCl)c1	CC(=O)Cc1[c]c(CCl)ccc1 + [H]	473
mercapto	CC(=O)Cc1cccc(S)c1	CC(=O)Cc1[c]c(S)ccc1 + [H]	475
acetamido	CC(=O)Cc1cccc(NC(C)=O)c1	CC(=O)Cc1[c]c(NC(C)=O)ccc1 + [H]	476
trifluoromethoxy	CC(=O)Cc1cccc(OC(F)(F)F)c1	CC(=O)Cc1[c]c(OC(F)(F)F)ccc1 + [H]	478